# Computed electron affinities of radicals (gas phase, 298.15 K, ±0.5 kcal/mol)

radical: anion; electron affinity (kcal/mol)
- [O]C=CC(=O)C[N+](=O)[O-]: O=C(C=C[O-])C[N+](=O)[O-]; 83.2
- O=C([N]C[N+](=O)[O-])OCBr: O=C([N-]C[N+](=O)[O-])OCBr; 92.0
- COc1ccc(C(=N)CCC[O])cc1: COc1ccc(C(=N)CCC[O-])cc1; 54.0